Conformers (calculated, gas phase, atoms numbered as in the SMILES, hydrogens last, from a machine-learned potential, ±0.004 eV):

Nc1ccc(N(C(=O)O)c2ccc(Cl)cc2)cc1

conformer	shape	ΔE (eV)
1	H19-N1-C2-C3 -26°; C4-C5-N6-C7 67°; C5-N6-C7-O8 -175°; N6-C7-O9-H23 180°; C5-N6-C10-C11 32°	0.000
2	H19-N1-C2-C3 -26°; C4-C5-N6-C7 -68°; C5-N6-C7-O8 176°; N6-C7-O9-H23 -180°; C5-N6-C10-C11 -32°	0.002
3	H19-N1-C2-C3 157°; C4-C5-N6-C7 136°; C5-N6-C7-O8 -2°; N6-C7-O9-H23 -179°; C5-N6-C10-C11 122°	0.033

c1ccc2c(Nc3cnccn3)nncc2c1

conformer	shape	ΔE (eV)
1	C4-C5-N6-C7 178°; C5-N6-C7-C8 3°	0.000
2	C4-C5-N6-C7 65°; C5-N6-C7-C8 171°	0.100
3	C4-C5-N6-C7 65°; C5-N6-C7-C8 -7°	0.114

OCc1ccc(N(Cc2ncc[nH]2)B(O)O)nc1

conformer	shape	ΔE (eV)
1	H19-O1-C2-C3 54°; O1-C2-C3-C4 -115°; C5-C6-N7-C8 -12°; C6-N7-C8-C9 86°; N7-C8-C9-N10 -110°; hydrogen bond N13-H···O16 2.27 Å; hydrogen bond O15-H···N17 1.81 Å	0.000
2	H19-O1-C2-C3 172°; O1-C2-C3-C4 -58°; C5-C6-N7-C8 161°; C6-N7-C8-C9 93°; N7-C8-C9-N10 93°; hydrogen bond O16-H···N10 1.99 Å	0.120
3	H19-O1-C2-C3 58°; O1-C2-C3-C4 56°; C5-C6-N7-C8 -19°; C6-N7-C8-C9 98°; N7-C8-C9-N10 67°; hydrogen bond O15-H···N17 1.83 Å; hydrogen bond O16-H···N10 1.92 Å	0.295
4	H19-O1-C2-C3 55°; O1-C2-C3-C4 55°; C5-C6-N7-C8 -170°; C6-N7-C8-C9 82°; N7-C8-C9-N10 82°; hydrogen bond O15-H···N10 1.96 Å	0.301
5	H19-O1-C2-C3 53°; O1-C2-C3-C4 -122°; C5-C6-N7-C8 -18°; C6-N7-C8-C9 98°; N7-C8-C9-N10 69°; hydrogen bond O15-H···N10 1.92 Å; hydrogen bond O16-H···N17 1.84 Å	0.331

CO[C@@H]1CCN[C@@H]2[C@H]1OCC[C@@H]2NC(=O)/C(=N/O)c1cnnnc1

conformer	shape	ΔE (eV)
1	C1-O2-C3-C4 -77°; C11-C12-N13-C14 77°; C12-N13-C14-O15 3°; N13-C14-C16-N17 1°; C16-N17-O18-H42 178°; O2 on C3 axial; C12 on C7 equatorial; O9 on C8 axial; N6 on C7 axial; C3 on C8 equatorial; N13 on C12 equatorial	0.000
2	C1-O2-C3-C4 -154°; C11-C12-N13-C14 80°; C12-N13-C14-O15 0°; N13-C14-C16-N17 3°; C16-N17-O18-H42 -177°; O2 on C3 axial; C12 on C7 equatorial; O9 on C8 axial; N6 on C7 axial; C3 on C8 equatorial; N13 on C12 equatorial	0.007
3	C1-O2-C3-C4 -70°; C11-C12-N13-C14 157°; C12-N13-C14-O15 0°; N13-C14-C16-N17 1°; C16-N17-O18-H42 -177°; O2 on C3 axial; C12 on C7 equatorial; O9 on C8 axial; N6 on C7 axial; C3 on C8 equatorial; N13 on C12 equatorial	0.137
4	C1-O2-C3-C4 -158°; C11-C12-N13-C14 153°; C12-N13-C14-O15 -1°; N13-C14-C16-N17 -4°; C16-N17-O18-H42 -177°; O2 on C3 axial; C12 on C7 equatorial; O9 on C8 axial; N6 on C7 axial; C3 on C8 equatorial; N13 on C12 equatorial	0.137
5	C1-O2-C3-C4 -71°; C11-C12-N13-C14 169°; C12-N13-C14-O15 -19°; N13-C14-C16-N17 79°; C16-N17-O18-H42 -176°; O2 on C3 axial; C12 on C7 equatorial; O9 on C8 axial; N6 on C7 axial; C3 on C8 equatorial; N13 on C12 equatorial	0.281

CO[C@@H]1CCN[C@@H]2[C@H]1OCC[C@H]2NC(=O)/C(=N\O)c1cnnnc1

conformer	shape	ΔE (eV)
1	C1-O2-C3-C4 -70°; C11-C12-N13-C14 -166°; C12-N13-C14-O15 3°; N13-C14-C16-N17 34°; C16-N17-O18-H42 179°; hydrogen bond N13-H···O18 2.03 Å	0.000
2	C1-O2-C3-C4 -71°; C11-C12-N13-C14 -164°; C12-N13-C14-O15 -4°; N13-C14-C16-N17 -53°; C16-N17-O18-H42 -176°	0.017
3	C1-O2-C3-C4 -154°; C11-C12-N13-C14 -165°; C12-N13-C14-O15 4°; N13-C14-C16-N17 36°; C16-N17-O18-H42 179°; hydrogen bond N13-H···O18 2.05 Å	0.021
4	C1-O2-C3-C4 -154°; C11-C12-N13-C14 -165°; C12-N13-C14-O15 -4°; N13-C14-C16-N17 -54°; C16-N17-O18-H42 -176°	0.035
5	C1-O2-C3-C4 -166°; C11-C12-N13-C14 68°; C12-N13-C14-O15 2°; N13-C14-C16-N17 38°; C16-N17-O18-H42 179°; hydrogen bond N13-H···O18 2.05 Å	0.084

CO[C@@H]1CCN[C@H]2[C@@H]1OCC[C@@H]2NC(=O)/C(=N/O)c1cnnnc1

conformer	shape	ΔE (eV)
1	C1-O2-C3-C4 -74°; C11-C12-N13-C14 151°; C12-N13-C14-O15 -17°; N13-C14-C16-N17 18°; C16-N17-O18-H42 178°; O2 on C3 axial; C12 on C7 axial; O9 on C8 equatorial; N6 on C7 equatorial; C3 on C8 axial; N13 on C12 equatorial	0.000
2	C1-O2-C3-C4 -144°; C11-C12-N13-C14 65°; C12-N13-C14-O15 -9°; N13-C14-C16-N17 -4°; C16-N17-O18-H42 178°	0.141
3	C1-O2-C3-C4 -176°; C11-C12-N13-C14 154°; C12-N13-C14-O15 -6°; N13-C14-C16-N17 -9°; C16-N17-O18-H42 -177°	0.188
4	C1-O2-C3-C4 -93°; C11-C12-N13-C14 63°; C12-N13-C14-O15 -8°; N13-C14-C16-N17 -8°; C16-N17-O18-H42 177°	0.189
5	C1-O2-C3-C4 -140°; C11-C12-N13-C14 149°; C12-N13-C14-O15 -15°; N13-C14-C16-N17 2°; C16-N17-O18-H42 178°	0.198